**Conformers, computed (gas phase, atoms numbered as in the SMILES, hydrogens last, ±0.004 eV)**

COC(=O)/C=C(/CF)C1CC1

| conformer | shape | energy above the lowest (eV) |
| --- | --- | --- |
| 1 | C1-O2-C3-O4 0°; O2-C3-C5-C6 179°; C5-C6-C7-F8 10°; C5-C6-C9-C10 -124° | 0.000 |
| 2 | C1-O2-C3-O4 0°; O2-C3-C5-C6 -180°; C5-C6-C7-F8 105°; C5-C6-C9-C10 131° | 0.016 |
| 3 | C1-O2-C3-O4 0°; O2-C3-C5-C6 167°; C5-C6-C7-F8 -3°; C5-C6-C9-C10 -141° | 0.072 |
| 4 | C1-O2-C3-O4 0°; O2-C3-C5-C6 6°; C5-C6-C7-F8 124°; C5-C6-C9-C10 -122° | 0.093 |
| 5 | C1-O2-C3-O4 -3°; O2-C3-C5-C6 -44°; C5-C6-C7-F8 -5°; C5-C6-C9-C10 -115° | 0.126 |

COC(=O)/C=C(\CF)C1CC1

| conformer | shape | energy above the lowest (eV) |
| --- | --- | --- |
| 1 | C1-O2-C3-O4 0°; O2-C3-C5-C6 -178°; C5-C6-C7-F8 173°; C5-C6-C9-C10 14° | 0.000 |
| 2 | C1-O2-C3-O4 0°; O2-C3-C5-C6 180°; C5-C6-C7-F8 179°; C5-C6-C9-C10 -34° | 0.013 |
| 3 | C1-O2-C3-O4 0°; O2-C3-C5-C6 -11°; C5-C6-C7-F8 -164°; C5-C6-C9-C10 -90° | 0.095 |

CC(=O)N[C@@H]1CCCCC[C@@H](N(C)C)C1

| conformer | shape | energy above the lowest (eV) |
| --- | --- | --- |
| 1 | C1-C2-N4-C5 -180°; C2-N4-C5-C6 -74°; C10-C11-N12-C13 54° | 0.000 |
| 2 | C1-C2-N4-C5 -179°; C2-N4-C5-C6 -77°; C10-C11-N12-C13 -158° | 0.039 |
| 3 | C1-C2-N4-C5 176°; C2-N4-C5-C6 -81°; C10-C11-N12-C13 -161° | 0.054 |
| 4 | C1-C2-N4-C5 -174°; C2-N4-C5-C6 -155°; C10-C11-N12-C13 62° | 0.063 |
| 5 | C1-C2-N4-C5 -175°; C2-N4-C5-C6 -150°; C10-C11-N12-C13 54° | 0.078 |

CC(=O)N[C@@H]1CCCCC[C@H](N(C)C)C1

| conformer | shape | energy above the lowest (eV) |
| --- | --- | --- |
| 1 | C1-C2-N4-C5 -179°; C2-N4-C5-C6 -163°; C10-C11-N12-C13 57° | 0.000 |
| 2 | C1-C2-N4-C5 -179°; C2-N4-C5-C6 -162°; C10-C11-N12-C13 160° | 0.068 |
| 3 | C1-C2-N4-C5 -179°; C2-N4-C5-C6 -77°; C10-C11-N12-C13 -62° | 0.069 |
| 4 | C1-C2-N4-C5 -176°; C2-N4-C5-C6 -157°; C10-C11-N12-C13 72° | 0.094 |
| 5 | C1-C2-N4-C5 -179°; C2-N4-C5-C6 -160°; C10-C11-N12-C13 164° | 0.122 |